Bond strengths, computed (gas phase, 298.15 K, ±1.8 kJ/mol)

**ClC1C2C=CC12**

bond	radicals formed	bond dissociation enthalpy (kJ/mol)
C-Cl	chlorine atom ([Cl]) + [CH]1C2C=CC12	378.8
C-H	Cl[C]1C2C=CC12 + hydrogen atom ([H])	432.1
C-H	ClC1C2[C]=CC12 + hydrogen atom ([H])	462.6
C-H	ClC1[C]2C=CC21 + hydrogen atom ([H])	470.0

**ClCC1C2C=CC21**

bond	radicals formed	bond dissociation enthalpy (kJ/mol)
C-Cl	chlorine atom ([Cl]) + [CH2]C1C2C=CC12	339.1
C-H	Cl[CH]C1C2C=CC12 + hydrogen atom ([H])	397.0
C-C	[CH2]Cl + [CH]1C2C=CC12	398.5
C-H	ClC[C]1C2C=CC12 + hydrogen atom ([H])	432.7
C-H	ClCC1C2[C]=CC21 + hydrogen atom ([H])	462.1
C-H	ClCC1[C]2C=CC21 + hydrogen atom ([H])	468.7